Geometry, computed (isolated molecules, Å, at the energy minimum)

22
C6H10O5S
C 1.747 -1.918 -0.157
H 1.945 -2.559 0.699
H 2.415 -2.165 -0.977
O -1.741 -1.477 -0.061
H 0.700 -1.983 -0.444
H -1.427 0.893 1.913
O 3.487 -0.137 0.651
H -2.083 0.312 -1.787
H -3.153 0.587 1.733
O -0.220 2.439 -0.320
H -2.082 -0.709 2.335
C -0.525 1.387 -0.801
C 1.717 0.727 -1.042
O 1.116 0.053 1.400
C -1.930 -0.323 0.247
C -1.897 0.776 -0.822
H 2.337 0.404 -1.873
H 1.929 1.757 -0.758
O 0.363 0.526 -1.380
C -2.165 0.132 1.655
H -2.622 1.556 -0.607
S 2.086 -0.280 0.396
SMILES: CC(=O)CC(=O)OCS(C)(=O)=O

18
C5H7NO5
C -0.129 1.624 1.299
C 1.004 -0.048 -0.201
H 1.651 0.537 1.754
O 1.062 0.130 -1.384
O 0.715 -1.268 0.351
H 0.487 -3.225 -0.064
C -1.044 2.092 0.204
C 0.420 -2.267 -0.564
H -0.487 2.631 -0.561
O -1.366 -3.068 -1.772
O -0.377 1.756 2.472
H 1.833 1.761 0.464
H -1.492 1.222 -0.278
C 1.196 0.978 0.872
O -1.672 -1.198 -0.706
N -1.008 -2.154 -1.051
H 1.030 -2.220 -1.460
H -1.824 2.717 0.626
SMILES: CC(=O)CC(=O)OC[N+](=O)[O-]

19
C6H9BrO3
O -1.343 0.704 -0.453
O 0.803 -1.707 -0.577
H -0.489 -0.247 1.867
H -1.379 1.500 -2.637
H -0.084 2.559 -3.331
H -1.209 -2.723 1.446
H -0.010 -3.766 0.649
C 0.418 -1.675 0.571
Br -1.629 3.846 -1.881
O 0.287 1.875 -1.482
C -0.641 2.270 -2.451
C -0.205 1.083 -0.491
H 1.208 -0.544 2.184
H 0.330 -3.024 2.236
H 0.957 1.694 1.146
C 0.478 -0.398 1.385
C -0.145 -2.884 1.266
C 0.854 0.797 0.534
H 1.799 0.641 0.019
SMILES: CC(=O)CCC(=O)OCBr

24
C8H12O4
C 2.588 -1.295 0.899
C 2.528 -1.428 -0.552
H -1.942 1.664 2.573
O -0.598 -1.202 0.341
O 3.368 -2.287 0.215
C -1.634 2.461 1.895
C -1.085 1.844 0.638
H -2.518 3.059 1.674
H -0.781 0.979 -1.966
H 0.899 -2.808 -0.512
O 0.085 1.926 0.335
C -0.492 -0.742 -0.767
C 1.369 -2.118 -1.209
H -0.876 3.073 2.372
H 3.163 -0.488 1.331
O 0.421 -1.141 -1.668
H 1.768 -1.682 1.488
H -2.666 0.439 0.397
C -1.385 0.327 -1.340
H 3.055 -0.706 -1.165
H -2.767 1.836 -0.655
H 1.688 -2.647 -2.103
C -2.075 1.101 -0.236
H -2.116 -0.164 -1.984
SMILES: CC(=O)CCC(=O)OC[C@H]1CO1

20
C6H10O4
O 0.330 -2.058 -0.947
O -1.397 1.127 -0.807
H 1.411 2.257 -0.388
C 1.150 0.141 -0.721
H -2.164 3.178 0.444
H 0.874 0.192 -1.771
H -0.458 -3.883 -1.230
O 0.335 -3.812 0.609
H -0.526 3.873 0.345
C -0.371 -3.191 -0.401
C -0.646 1.788 -0.124
C 0.441 -1.031 -0.099
O 0.048 -1.067 1.045
H 2.220 -0.066 -0.670
H -1.347 -2.838 -0.069
H 0.283 -3.230 1.374
H 1.059 1.348 1.067
H -0.950 2.845 1.703
C -1.111 3.000 0.636
C 0.819 1.428 0.005
SMILES: CC(=O)CCC(=O)OCO